Reaction thermochemistry (calculated, isolated molecules, 298.15 K, from a machine-learned potential, ±0.8 kcal/mol)

| reaction | type | ΔH (kcal/mol) | Gibbs energy of reaction (kcal/mol) |
| --- | --- | --- | --- |
| CC(C)(C)c1cccc(P(C)(C)=O)c1 + ClCl → CC(C)(CCl)c1cccc(P(C)(C)=O)c1 + Cl | chlorination of a saturated carbon | -28.7 | -27.9 |
| CC(C)(C)c1cccc(P(C)(C)=O)c1 + C → CC + CC(C)c1cccc(P(C)(C)=O)c1 | exchange of groups with methane | 3.9 | 2.2 |
| CC(C)c1cccc(P(C)(C)=O)c1 + ClCl → CC(C)c1cccc(P(C)(C)=O)c1Cl + Cl | chlorination of the aromatic ring | -27.8 | -26.8 |
| CC(C)c1cccc(P(C)(C)=O)c1 + ClCl → CC(CCl)c1cccc(P(C)(C)=O)c1 + Cl | chlorination of a saturated carbon | -28.7 | -27.9 |